# Calculated reaction enthalpies from bond strengths (isolated molecules, 298.15 K, bond dissociation enthalpies in kcal/mol, from a machine-learned potential, ±0.5 kcal/mol)

O=[N+]([O-])CC=NO + Cl → ON=CCl + C[N+](=O)[O-]; broken C-C in O=[N+]([O-])CC=NO 94.6, Cl-H in Cl 103.0; formed C-Cl in ON=CCl 89.8, C-H in C[N+](=O)[O-] 101.0; ΔH 197.6 - 190.8 = 6.8 kcal/mol